Computed deprotonation enthalpies (gas phase, 298.15 K, machine-learned potential, ±2 kJ/mol):

O=CCNS(=O)(=O)C[N+](=O)[O-]

| ion formed | atom | deprotonation enthalpy (kJ/mol) |
| --- | --- | --- |
| O=CC[N-]S(=O)(=O)C[N+](=O)[O-] | N | 1365.0 |
| O=CCNS(=O)(=O)[CH-][N+](=O)[O-] | C | 1365.3 |
| O=C[CH-]NS(=O)(=O)C[N+](=O)[O-] | C | 1394.5 |

Nc1nnc(CCO)[nH]1

| ion formed | atom | deprotonation enthalpy (kJ/mol) |
| --- | --- | --- |
| Nc1nnc(CCO)[n-]1 | N | 1392.2 |
| [NH-]c1nnc(CCO)[nH]1 | N | 1473.7 |

CCC1COC([N+](=O)[O-])C1

| ion formed | atom | deprotonation enthalpy (kJ/mol) |
| --- | --- | --- |
| CCC1CO[C-]([N+](=O)[O-])C1 | C | 1520.3 |

CS(=O)CC[SiH3]

| ion formed | atom | deprotonation enthalpy (kJ/mol) |
| --- | --- | --- |
| [CH2-]S(=O)CC[SiH3] | C | 1555.4 |
| CS(=O)[CH-]C[SiH3] | C | 1558.4 |